Calculated heats of reaction (isolated molecules, 298.15 K, from a machine-learned potential, ±0.9 kcal/mol)

{"reaction": "O=C(OCC(F)(F)F)C(O)c1ccccc1 + ClCl (chlorine) ⇌ O=C(OCC(F)(F)F)C(O)c1cccc(Cl)c1 + Cl (hydrogen chloride)", "type": "chlorination of the aromatic ring", "delta_h_kcal_per_mol": -29.2}
{"reaction": "O=C(OCC(F)(F)F)C(O)c1ccccc1 ⇌ O=C(OCC(F)(F)F)C(=O)c1ccccc1 + [H][H] (hydrogen)", "type": "loss of hydrogen from the alcohol", "delta_h_kcal_per_mol": 20.4}